# Geometry and vibrations (computed, isolated molecules, Å, at the energy minimum)

## CP(C)(=O)[C@H]1C[C@H](Br)CO1, C6H12BrO2P

Vibrational wavenumbers, cm⁻¹: 26, 57, 92, 127, 165, 183, 194, 221, 265, 273, 314, 334, 394, 446, 556, 631, 705, 740, 750, 791, 838, 872, 896, 927, 941, 953, 963, 967, 1045, 1081, 1123, 1185, 1220, 1245, 1253, 1270, 1303, 1317, 1324, 1335, 1354, 1385, 1454, 1458, 1466, 1475, 1485, 1512, 3017, 3037, 3043, 3048, 3048, 3136, 3138, 3139, 3140, 3142, 3152, 3155
Zero-point energy: 111.7 kcal/mol
Entropy at 298.15 K (vibrations below 60 cm^-1 counted as 60): 457.1 J/(mol K)
Rotational constants (GHz): 1.983, 0.382, 0.371

22
C6H12BrO2P
C 0.596 1.460 -2.073
H -0.855 -1.866 2.687
P 0.079 1.316 -0.353
H 0.774 2.511 -2.298
Br -0.315 -3.770 0.536
H -0.922 -0.833 -0.956
H -1.398 3.183 -0.438
H -0.159 1.069 -2.754
H 1.266 -1.817 -0.916
C -0.289 -0.463 -0.145
H 1.529 0.916 -2.213
C -0.203 -1.324 2.009
C -1.523 2.118 -0.252
H 1.827 -0.637 0.293
C 1.001 -1.286 -0.007
O -1.014 -0.615 1.082
O 1.078 1.800 0.623
H -2.221 1.700 -0.977
H 0.430 -0.628 2.570
H 1.551 -2.597 1.673
H -1.914 1.970 0.752
C 0.681 -2.208 1.158

## CP(C)(=O)[C@H]1C[C@@H](Br)CO1, C6H12BrO2P

Vibrational wavenumbers, cm⁻¹: 41, 48, 127, 141, 162, 192, 202, 248, 252, 292, 322, 339, 360, 411, 546, 622, 705, 746, 748, 781, 838, 871, 911, 917, 949, 952, 987, 1016, 1024, 1101, 1111, 1168, 1224, 1246, 1254, 1280, 1310, 1323, 1324, 1332, 1340, 1380, 1454, 1456, 1465, 1473, 1497, 1508, 2985, 2999, 3048, 3051, 3085, 3134, 3143, 3144, 3147, 3147, 3148, 3153
Zero-point energy: 111.8 kcal/mol
Entropy at 298.15 K (vibrations below 60 cm^-1 counted as 60): 452.3 J/(mol K)
Rotational constants (GHz): 1.558, 0.472, 0.437

22
C6H12BrO2P
Br 1.814 -2.117 1.605
H 0.323 -2.043 -1.249
C 0.575 -0.734 2.209
H -1.578 -0.585 2.054
C -0.555 0.439 0.425
C 1.143 0.643 1.916
C -0.724 -0.748 1.399
H 2.222 0.714 2.012
H 0.446 1.925 -1.929
H -1.251 1.242 0.697
H 1.401 -0.674 -1.583
C -0.540 1.548 -2.197
P -0.889 0.019 -1.320
O -2.259 -0.506 -1.490
C 0.426 -1.108 -1.794
H -0.588 1.366 -3.269
O 0.788 0.900 0.570
H -0.880 -1.696 0.890
H 0.329 -1.311 -2.860
H 0.433 -0.929 3.266
H -1.298 2.283 -1.932
H 0.662 1.372 2.580